Reaction enthalpies from bond strengths, calculated (isolated molecules, 298.15 K, bond dissociation enthalpies in kcal/mol, ±0.5 kcal/mol)

O=C(O)c1cccc(Cc2ccccc2)c1 + Br -> O=C(O)c1cccc(CBr)c1 + c1ccccc1: ΔH 7.1 kcal/mol
  broken: C-C in O=C(O)c1cccc(Cc2ccccc2)c1 90.9, Br-H in Br 87.2
  formed: C-Br in O=C(O)c1cccc(CBr)c1 58.4, C-H in c1ccccc1 112.6

O=Cc1cccc(Br)c1 + F -> O=Cc1cc(F)cc(Br)c1 + [H][H]: ΔH 19.6 kcal/mol
  broken: C-H in O=Cc1cccc(Br)c1 113.0, F-H in F 136.3
  formed: C-F in O=Cc1cc(F)cc(Br)c1 125.6, H-H in [H][H] 104.1

O=Cc1cccc(CO)c1 + C -> COCc1cccc(C=O)c1 + [H][H]: ΔH 21.9 kcal/mol
  broken: O-H in O=Cc1cccc(CO)c1 105.2, C-H in C 104.7
  formed: O-C in COCc1cccc(C=O)c1 83.9, H-H in [H][H] 104.1